## Computed geometry (isolated molecules, Å, at the energy minimum)

54
C19H31N3O
H 0.214 -2.093 -2.829
C 1.188 0.546 -1.853
N -0.436 -2.912 3.696
C 0.074 -0.490 -1.576
H 0.410 2.022 0.386
C -0.527 2.386 -2.503
N 0.421 -1.890 -1.863
H -0.561 5.711 -2.176
C -0.337 -0.528 2.338
C 1.761 -2.371 -1.556
H 1.721 -3.459 -1.631
C 0.430 5.264 -2.084
C -0.622 2.218 0.092
C -0.580 -0.391 -0.181
H 1.136 6.062 -1.860
H 1.428 3.723 -0.959
H -2.121 0.956 -0.829
H 1.576 -2.181 1.877
C -1.494 -2.516 3.023
H 2.691 -0.998 -0.177
C 0.376 -0.649 0.996
H -1.037 2.820 0.905
H 1.141 0.137 1.026
C -0.625 3.116 -1.160
H 0.698 4.851 -3.056
N -2.765 -4.462 3.542
H -2.018 0.776 0.886
H -0.740 -0.279 -2.274
H 0.674 1.224 -3.820
H -1.357 1.682 -2.580
H 1.547 0.984 -0.923
H 0.420 -2.799 0.713
H 0.324 -0.816 3.151
C 1.125 -1.985 0.903
O -1.524 -1.342 2.376
H -0.705 3.116 -3.295
C 0.777 1.659 -2.822
C -2.669 -3.292 2.943
C -1.685 -4.873 4.232
C 0.444 4.198 -0.997
H -1.751 -5.831 4.726
C -1.405 0.898 -0.006
C 2.226 -1.986 -0.157
H -0.688 0.487 2.506
C -0.543 -4.106 4.306
H -1.598 3.622 -1.179
H 1.594 2.382 -2.893
H 2.049 0.036 -2.288
H -3.516 -2.928 2.378
H 0.321 -4.442 4.863
H 2.519 -2.035 -2.276
H -1.300 -1.214 -0.169
H 3.014 -2.684 0.131
H 0.301 4.674 -0.024

Structure: CC[C@H]1CCC[C@H]2NCCC[C@H](COc3cnccn3)[C@H]2CC1

54
C19H31N3O
H -1.866 -0.173 -1.186
H -0.950 -0.488 -3.497
H 0.796 -2.894 1.448
C -0.458 3.386 0.225
H 2.818 -1.803 -0.114
H -2.103 0.688 -4.121
C -1.496 2.433 -0.380
H 4.010 0.504 2.751
H 4.785 -0.441 0.624
H 0.943 2.328 -1.737
H -1.367 2.519 -2.500
C 2.795 -1.227 0.816
C 0.467 -2.035 0.859
H 1.931 0.097 -1.443
N 2.412 1.612 2.036
H -0.994 4.199 0.719
O -0.877 -1.698 1.229
H -2.671 -0.847 -3.469
H 1.042 3.631 1.729
H -2.424 2.985 -0.544
H -2.302 -5.571 -0.214
H 4.446 1.742 1.592
H 0.486 -2.333 -0.189
H 3.142 -1.904 1.601
C 1.521 1.750 0.887
N -1.511 -3.775 0.439
C 0.842 0.426 0.393
H -0.126 2.378 2.090
H -1.747 1.663 0.353
C -1.824 -2.610 0.965
C -2.058 0.579 -1.958
H 3.585 0.459 -0.261
C 0.484 2.806 1.284
C 0.897 0.263 -1.128
H -0.208 0.497 0.671
C 0.345 1.436 -1.929
C -3.844 -4.270 0.520
H 1.922 1.170 2.799
H -3.361 -1.277 1.701
H -4.659 -4.954 0.337
C -2.543 -4.609 0.217
C -1.136 1.777 -1.726
H 0.351 -0.640 -1.411
H 2.136 2.157 0.077
C 3.705 0.967 1.810
C -1.937 -0.053 -3.338
H -3.089 0.909 -1.803
H 0.494 1.216 -2.989
H 1.266 -0.632 2.198
C 3.764 -0.058 0.683
C 1.346 -0.828 1.127
C -3.151 -2.249 1.274
H 0.124 3.863 -0.568
N -4.155 -3.074 1.055

Structure: CC[C@H]1CCC[C@H]2NCCC[C@H](COc3cnccn3)[C@@H]2CC1